**Calculated proton affinities (isolated molecules, 298.15 K, from a machine-learned potential, ±0.5 kcal/mol)**

**C=C(COC=CF)SC**

| ion formed | atom | proton affinity (kcal/mol) |
| --- | --- | --- |
| C=C(COC=CF)[SH+]C | S | 201.4 |
| C=C(C[OH+]C=CF)SC | O | 193.5 |

**C#CCCN(C)C=C**

| ion formed | atom | proton affinity (kcal/mol) |
| --- | --- | --- |
| C#CCC[NH+](C)C=C | N | 223.4 |

**O=C(O)CC=CCCO**

| ion formed | atom | proton affinity (kcal/mol) |
| --- | --- | --- |
| OCCC=CCC(O)=[OH+] | O | 212.1 |
| O=C(O)CC=CCC[OH2+] | O | 211.2 |

**C=C(C)C#N**

| ion formed | atom | proton affinity (kcal/mol) |
| --- | --- | --- |
| C=C(C)C#[NH+] | N | 190.1 |